**Computed electron affinities of radicals (isolated molecules, 298.15 K, ±2 kJ/mol)**

radical,anion,electron affinity (kJ/mol)
[NH]C(=O)c1ccc(C(=O)O)nc1,[NH-]C(=O)c1ccc(C(=O)O)nc1,360
NC(=O)c1ccc(C([O])=O)nc1,NC(=O)c1ccc(C(=O)[O-])nc1,364